Geometry, calculated (gas phase, Å, at the energy minimum)

CP(C)c1c(Oc2ccccc2)ccc(NS(=O)(=O)C2CC2)c1Br, C17H19BrNO3PS:

43
CP(C)c1c(Oc2ccccc2)ccc(NS(=O)(=O)C2CC2)c1Br C17H19BrNO3PS
C 3.09 2.38 1.48
O -2.63 -5.17 -0.53
C -3.09 -1.36 0.40
C -0.07 2.66 -1.89
C 0.51 -0.13 -1.57
H 2.72 1.79 -2.32
O -1.68 -3.84 1.35
H -0.14 2.61 3.58
C -0.13 -2.37 -0.79
H -0.16 1.39 1.43
H -1.03 -3.82 -1.93
H -3.36 -0.48 -0.17
C -0.17 -1.35 -1.74
H 0.65 2.91 -1.11
C 0.75 1.86 1.79
H 2.20 2.34 -3.93
O 1.96 1.16 -0.19
C 1.92 1.77 1.04
C 2.16 1.52 -3.21
H -5.20 -2.06 0.57
C 1.29 -0.99 0.58
H -3.66 -2.69 -1.31
P 0.39 1.18 -2.88
H -4.04 -2.81 1.77
C 1.23 0.01 -0.38
H 4.00 3.54 3.03
C -3.27 -2.68 -0.30
Br -1.19 -1.67 -3.31
H 1.87 -0.84 1.48
C -4.18 -2.29 0.83
C 0.62 -2.18 0.37
H 3.98 2.29 0.88
N -0.81 -3.60 -0.97
H 1.94 3.69 4.39
H 2.61 0.65 -3.68
S -2.11 -3.95 -0.01
C 0.77 2.55 2.99
H -0.15 3.49 -2.58
H 0.66 -2.98 1.09
H -1.05 2.50 -1.44
C 3.09 3.07 2.69
H -2.24 -1.26 1.06
C 1.93 3.15 3.45

Rotational constants (GHz): 0.255, 0.124, 0.097

CC(C)(C)[C@@]1(C(=O)O)C[C@@H]2C[C@H](B(O)O)C[C@@H](C#N)[C@H]2O1, C14H22BNO5:

43
CC(C)(C)[C@@]1(C(=O)O)C[C@@H]2C[C@H](B(O)O)C[C@@H](C#N)[C@H]2O1 C14H22BNO5
N -1.01 2.22 2.60
H -1.44 -3.90 1.24
O 0.01 -0.94 1.08
C 0.39 -2.84 -0.37
H 3.02 1.71 0.75
H -0.74 1.19 -0.18
H -3.00 -3.20 1.68
H -1.24 -0.48 -1.83
H 1.92 1.15 -1.68
B 2.38 3.88 -0.92
C 1.03 1.67 -1.29
H -3.59 -3.05 -0.74
H -2.82 -0.13 -0.36
H -3.80 -1.11 0.72
H -1.50 -2.47 2.29
C -0.31 -0.61 -1.27
O 3.01 4.74 -0.07
C 0.14 0.67 -0.57
O 2.59 4.05 -2.26
C -0.04 1.72 2.21
C 0.86 0.08 0.62
H 3.53 5.39 -0.54
H 1.82 -0.35 0.30
C -1.96 -2.96 1.43
H 2.13 3.41 -2.80
O 1.15 -3.21 0.67
C 1.44 2.77 -0.29
H 1.72 0.67 2.51
C 1.19 1.13 1.67
H 0.50 2.10 -2.14
C -2.56 -2.79 -0.99
H -2.57 -2.18 -1.89
C -1.94 -2.05 0.20
H 1.63 -4.00 0.37
C -0.48 -1.61 -0.09
C 2.07 2.19 0.99
C -2.78 -0.80 0.50
H -2.39 -0.25 1.35
H 0.53 3.29 0.01
H 0.45 -0.97 -1.97
H 2.29 3.00 1.69
O 0.40 -3.42 -1.42
H -2.02 -3.71 -1.21

Rotational constants (GHz): 0.576, 0.184, 0.169

CC(C)(C)[C@@]1(C(=O)O)C[C@@H]2C[C@H](B(O)O)C[C@H](C#N)[C@@H]2O1, C14H22BNO5:

43
CC(C)(C)[C@@]1(C(=O)O)C[C@@H]2C[C@H](B(O)O)C[C@H](C#N)[C@@H]2O1 C14H22BNO5
C 0.12 2.24 1.64
C -1.09 1.92 2.52
H 0.65 3.78 0.20
H -1.80 -2.19 -2.67
H -1.98 1.74 1.91
H 0.58 -0.21 2.49
H 1.08 3.40 3.16
O 0.95 1.64 -1.57
H -1.05 3.26 0.12
C 0.01 -2.59 -1.53
H 2.49 -4.10 -3.24
H 0.84 -3.37 -4.72
H 1.74 -2.46 -0.23
H -0.93 1.06 3.17
H 2.21 2.78 1.95
H 1.56 1.71 3.19
C -1.99 -1.30 -0.72
C -3.11 -0.43 -1.08
H 1.97 -0.35 1.41
O 0.31 -3.00 -4.00
C 0.90 -1.83 -0.54
C -1.16 -0.67 0.39
H -1.78 -0.60 1.30
C 1.45 1.43 -0.35
C 0.89 -0.25 1.45
O 2.02 -3.76 -2.48
H -0.03 -2.23 1.36
C -0.21 3.46 0.79
O 2.62 1.58 -0.11
B 0.83 -3.15 -2.75
O -0.78 0.65 0.01
C 0.15 -1.37 0.71
H -0.49 4.29 1.44
H -2.43 -2.22 -0.29
C 0.42 1.02 0.72
H -0.40 -3.46 -1.01
H -1.30 2.78 3.16
C 1.32 2.55 2.53
H -0.78 -0.79 -2.43
N -3.98 0.27 -1.38
C -1.16 -1.69 -1.94
H 1.33 -0.97 -1.05
H 0.01 1.40 -1.52

Rotational constants (GHz): 0.477, 0.232, 0.192

CC(=O)N(C(=O)c1nnon1)c1scnc1C=O, C8H5N5O4S:

23
CC(=O)N(C(=O)c1nnon1)c1scnc1C=O C8H5N5O4S
C -0.35 -0.93 1.58
O -0.92 -2.80 -2.13
C -0.75 0.10 0.75
C 0.18 2.23 0.13
C 0.96 3.09 -0.82
C 0.76 0.18 -1.15
H -3.40 -1.13 2.61
C 1.01 -1.47 1.69
N 0.43 -3.11 -2.41
N 0.04 0.83 -0.15
H 0.68 2.91 -1.85
O 1.69 0.66 -1.75
O -0.37 2.67 1.11
N 1.12 -2.13 -2.07
H 2.03 2.87 -0.73
S -2.43 0.39 0.96
C 0.27 -1.18 -1.55
O 1.90 -1.20 0.91
H 1.16 -2.15 2.53
N -0.96 -1.57 -1.58
N -1.34 -1.48 2.35
C -2.48 -0.88 2.11
H 0.77 4.12 -0.54

Rotational constants (GHz): 0.516, 0.413, 0.310

CN(/C=C/N)COC(F)(F)F, C5H9F3N2O:

20
CN(/C=C/N)COC(F)(F)F C5H9F3N2O
F 0.12 -1.60 -3.11
N -0.87 0.17 0.38
H -1.10 1.80 1.65
O 0.20 0.13 -1.72
C 0.03 -0.60 1.14
H -1.85 0.28 -1.42
H -1.13 -1.31 -1.02
C -0.86 1.60 0.61
H -1.61 2.06 -0.03
H 0.84 0.90 2.38
C -1.01 -0.23 -0.95
C 0.80 -0.15 2.13
C 0.21 -0.27 -2.98
H 0.01 -1.66 0.91
H 1.60 -1.93 2.68
H 2.45 -0.62 3.20
N 1.53 -0.98 3.01
F 1.34 0.12 -3.55
H 0.12 2.04 0.38
F -0.81 0.24 -3.70

Rotational constants (GHz): 2.026, 0.508, 0.462

CN(/C=C\N)COC(F)(F)F, C5H9F3N2O:

20
CN(/C=C\N)COC(F)(F)F C5H9F3N2O
F -3.46 -0.03 -1.08
C 1.79 -1.80 -0.07
F -3.89 0.50 0.97
F -3.15 1.99 -0.41
H -0.75 1.65 -0.88
C 0.61 -1.21 0.12
H 0.31 0.88 1.91
O -1.82 0.39 0.37
C -0.76 0.59 -0.64
H 3.60 -1.69 -0.96
N 2.94 -1.13 -0.45
H 1.90 -2.85 0.15
H -1.01 -0.02 -1.50
H 1.95 0.75 1.26
H -0.25 -1.76 0.50
C 0.93 1.02 1.02
H 0.89 2.07 0.73
H 2.74 -0.26 -0.92
N 0.48 0.20 -0.10
C -3.05 0.70 -0.03

Rotational constants (GHz): 2.659, 0.480, 0.458